# Enthalpies of isomers (calculated, gas phase, 298.15 K)

## C10H16O3 (±0.2 kcal/mol)

isomer: ΔH relative to the lowest isomer listed (kcal/mol)
C=C[C@H](C[C@@H](C=C)C(=O)OC)OC: 0.0
C=C[C@@H](C[C@@H](C=C)C(=O)OC)OC: 0.4

## C6H12N2O2 (±0.5 kcal/mol)

CC(=O)C[C@H](N)CC(N)=O: 0.0
O=C(NCO)NC1CCC1: 19.8
CC(=O)[C@H]1CN(N)CCO1: 52.0
NC[C@H]1CC[C@@H](/C=N/O)O1: 63.5
CC(C)(C)/C=C/N[N+](=O)[O-]: 98.5
CN(C)C[C@H](N=O)[C@H]1CO1: 113.7

## C5H12NO2P (±0.4 kcal/mol)

CNC(=O)CP(C)(C)=O: 0.0
CC(=O)NCP(C)(C)=O: 2.6
CP(C)[C@H](N)CC(=O)O: 34.1
CN[C@H](C(=O)O)P(C)C: 39.8
CP(C)CNC(=O)CO: 41.8
CN(C)C[P@H]CC(=O)O: 52.0
CP(C)[C@](N)(O)CC=O: 52.8
CC(=O)OC[P@H]N(C)C: 55.4
COC[P@H]CNC(C)=O: 61.4
CC(=O)ONCP(C)C: 75.2
CP(C)C/C(CO)=N\O: 84.2

## C11H10N2S (±0.6 kcal/mol)

Sc1ccnc(Cc2ccccc2)n1: 0.0
CSc1ncc(-c2ccccc2)cn1: 2.2
Sc1ncc(Cc2ccccc2)cn1: 3.6
CSc1cnc(-c2ccccc2)nc1: 4.1
Sc1cnc(Cc2ccccc2)nc1: 4.9
CSc1cnc(-c2ccccc2)cn1: 5.8

## C11H16O (±0.5 kcal/mol)

COCc1cccc(C(C)C)c1: 0.0
C=C(C)c1ccc(C(C)(C)C)o1: 3.8
C=CCc1ccc(C(C)(C)C)o1: 10.6
CC(C)(C)c1ccc(C2CC2)o1: 15.7

## C6H10O4 (±0.2 kcal/mol)

COC(=O)/C=C/OCCO: 0.0
COC(=O)/C=C\OCCO: 2.6

## C18H28N2O3 (±0.3 kcal/mol)

CC(=O)[C@]1(C(=O)N[C@]23CC[C@H]2NC[C@@H]2CCC[C@H]23)CCCCO1: 0.0
CC(=O)[C@]1(C(=O)N[C@]23CC[C@H]2NC[C@H]2CCC[C@@H]23)CCCCO1: 1.9
CC(=O)[C@]1(C(=O)N[C@]23CC[C@@H]2NC[C@H]2CCC[C@@H]23)CCCCO1: 5.5
CC(=O)[C@]1(C(=O)N[C@@]23CC[C@H]2NC[C@@H]2CCC[C@@H]23)CCCCO1: 9.5

## C9H8N2O3 (±0.2 kcal/mol)

NC(=O)c1cccc(/C=C/[N+](=O)[O-])c1: 0.0
NC(=O)c1cccc(/C=C\[N+](=O)[O-])c1: 4.3